Electron affinities of radicals, computed (isolated molecules, 298.15 K, ±0.5 kcal/mol)

radical: anion; electron affinity (kcal/mol)
CC(=O)NC1CCC(=O)[C](N)C1: CC(=O)NC1CCC(=O)[C-](N)C1; 32.4
CC(=O)NC1CCC(=O)[C](N(C)C)C1: CC(=O)NC1CCC(=O)[C-](N(C)C)C1; 37.6
[CH2]C(=O)NC1CCC(=O)C(N)C1: [CH2-]C(=O)NC1CCC(=O)C(N)C1; 42.7
[CH2]C(=O)NC1CCC(=O)C(N(C)C)C1: [CH2-]C(=O)NC1CCC(=O)C(N(C)C)C1; 42.7
CC(=O)NC1CCC(=O)C([NH])C1: CC(=O)NC1CCC(=O)C([NH-])C1; 45.7
CC(=O)NC1C[CH]C(=O)C(N(C)C)C1: CC(=O)NC1C[CH-]C(=O)C(N(C)C)C1; 49.1
CC(=O)NC1C[CH]C(=O)C(N)C1: CC(=O)NC1C[CH-]C(=O)C(N)C1; 51.2
CC(=O)[N]C1CCC(=O)C(N(C)C)C1: CC(=O)[N-]C1CCC(=O)C(N(C)C)C1; 71.8
CC(=O)[N]C1CCC(=O)C(N)C1: CC(=O)[N-]C1CCC(=O)C(N)C1; 71.9